# Electron affinities of radicals, computed (gas phase, 298.15 K, from a machine-learned potential, ±1.8 kJ/mol)

| radical | anion | electron affinity (kJ/mol) |
| --- | --- | --- |
| N#CC=CC([NH])=O | N#CC=CC([NH-])=O | 349 |
| N#CC=CB([O])O | N#CC=CB([O-])O | 367 |